Reaction energies (computed, isolated molecules, 298.15 K, ±3 kJ/mol):

reaction,type,heat of reaction (kJ/mol),ΔG (kJ/mol)
CS(=O)(=O)COCc1ccc(C#N)cc1 + ClCl ⇌ CS(=O)(=O)COCc1ccc(C#N)c(Cl)c1 + Cl,chlorination of the aromatic ring,-111.8,-108.9
CS(=O)(=O)COCc1ccc(C#N)cc1 + O[N+](=O)[O-] ⇌ CS(=O)(=O)COCc1ccc(C#N)c([N+](=O)[O-])c1 + O,nitration of the aromatic ring with nitric acid,-96.3,-88.7
CS(=O)(=O)COCc1ccccc1 + C ⇌ COCS(C)(=O)=O + Cc1ccccc1,exchange of groups with methane,22.4,7.4
CS(=O)(=O)COCc1ccccc1 + ClCl ⇌ O=S(=O)(CCl)COCc1ccccc1 + Cl,chlorination of a saturated carbon,-96.3,-92.7
CS(=O)COCS + ClCl ⇌ CS(=O)COC(S)Cl + Cl,chlorination of a saturated carbon,-114.2,-114.2
CS(=O)COCS + ClCl ⇌ O=S(CCl)COCS + Cl,chlorination of a saturated carbon,-104.8,-102.5